Conformers (calculated, isolated molecules, atoms numbered as in the SMILES, hydrogens last, ±0.1 kcal/mol):

CC#CCC(=O)O/N=C/S

conformer	shape	ΔE (kcal/mol)
1	C3-C4-C5-O6 1°; C4-C5-O7-N8 -180°; C5-O7-N8-C9 180°; N8-C9-S10-H17 0°	0.00
2	C3-C4-C5-O6 0°; C4-C5-O7-N8 180°; C5-O7-N8-C9 180°; N8-C9-S10-H17 0°	0.01
3	C3-C4-C5-O6 -132°; C4-C5-O7-N8 178°; C5-O7-N8-C9 172°; N8-C9-S10-H17 0°	0.03
4	C3-C4-C5-O6 133°; C4-C5-O7-N8 -177°; C5-O7-N8-C9 -173°; N8-C9-S10-H17 0°	0.04

CC#CCC(=O)O/N=C\S

conformer	shape	ΔE (kcal/mol)
1	C3-C4-C5-O6 -154°; C4-C5-O7-N8 177°; C5-O7-N8-C9 171°; N8-C9-S10-H17 -1°	0.00
2	C3-C4-C5-O6 155°; C4-C5-O7-N8 -175°; C5-O7-N8-C9 -168°; N8-C9-S10-H17 1°	0.00
3	C3-C4-C5-O6 153°; C4-C5-O7-N8 -177°; C5-O7-N8-C9 -170°; N8-C9-S10-H17 1°	0.04
4	C3-C4-C5-O6 0°; C4-C5-O7-N8 0°; C5-O7-N8-C9 -180°; N8-C9-S10-H17 0°	0.19
5	C3-C4-C5-O6 108°; C4-C5-O7-N8 -7°; C5-O7-N8-C9 175°; N8-C9-S10-H17 0°	0.52

N#CC[C@@H](C#N)CCO

conformer	shape	ΔE (kcal/mol)
1	C2-C3-C4-C5 176°; C3-C4-C7-C8 178°; C4-C7-C8-O9 -59°; C7-C8-O9-H17 176°	0.00
2	C2-C3-C4-C5 -68°; C3-C4-C7-C8 174°; C4-C7-C8-O9 -60°; C7-C8-O9-H17 174°	0.26
3	C2-C3-C4-C5 -177°; C3-C4-C7-C8 -61°; C4-C7-C8-O9 66°; C7-C8-O9-H17 66°	0.40
4	C2-C3-C4-C5 175°; C3-C4-C7-C8 171°; C4-C7-C8-O9 -59°; C7-C8-O9-H17 -72°	0.52
5	C2-C3-C4-C5 64°; C3-C4-C7-C8 177°; C4-C7-C8-O9 -60°; C7-C8-O9-H17 172°	0.98

NCNS(=O)(=O)c1cccc(C2CC2)c1

conformer	shape	ΔE (kcal/mol)
1	H16-N1-C2-N3 168°; N1-C2-N3-S4 171°; C2-N3-S4-O5 -52°; N3-S4-C7-C8 -91°; C10-C11-C12-C13 146°	0.00
2	H16-N1-C2-N3 167°; N1-C2-N3-S4 171°; C2-N3-S4-O5 -52°; N3-S4-C7-C8 -92°; C10-C11-C12-C13 -35°	0.18
3	H16-N1-C2-N3 66°; N1-C2-N3-S4 157°; C2-N3-S4-O5 -52°; N3-S4-C7-C8 -93°; C10-C11-C12-C13 -59°	0.82
4	H16-N1-C2-N3 54°; N1-C2-N3-S4 -159°; C2-N3-S4-O5 -177°; N3-S4-C7-C8 91°; C10-C11-C12-C13 47°	0.89
5	H16-N1-C2-N3 72°; N1-C2-N3-S4 -171°; C2-N3-S4-O5 52°; N3-S4-C7-C8 92°; C10-C11-C12-C13 65°	1.12

COC(=O)CC(C)(C)c1ccnnn1

conformer	shape	ΔE (kcal/mol)
1	C1-O2-C3-O4 -2°; O2-C3-C5-C6 174°; C3-C5-C6-C7 175°; C5-C6-C9-C10 -131°	0.00
2	C1-O2-C3-O4 0°; O2-C3-C5-C6 157°; C3-C5-C6-C7 -58°; C5-C6-C9-C10 13°	2.35
3	C1-O2-C3-O4 -1°; O2-C3-C5-C6 134°; C3-C5-C6-C7 -53°; C5-C6-C9-C10 8°	2.43
4	C1-O2-C3-O4 0°; O2-C3-C5-C6 -179°; C3-C5-C6-C7 61°; C5-C6-C9-C10 180°	2.68

CC(C)(C)Cc1cccc(O[N+](=O)[O-])c1

conformer	shape	ΔE (kcal/mol)
1	C1-C2-C5-C6 -61°; C2-C5-C6-C7 91°; C9-C10-O11-N12 -95°; C10-O11-N12-O13 0°	0.00
2	C1-C2-C5-C6 -61°; C2-C5-C6-C7 90°; C9-C10-O11-N12 94°; C10-O11-N12-O13 0°	0.28
3	C1-C2-C5-C6 -61°; C2-C5-C6-C7 -90°; C9-C10-O11-N12 -89°; C10-O11-N12-O13 -180°	0.28